Conformers (calculated, isolated molecules, atoms numbered as in the SMILES, hydrogens last, machine-learned potential, ±0.4 kJ/mol)

**ON[C@@H]1CS[C@@H]2CCCC[C@H]12**

conformer: shape, ΔE (kJ/mol)
1: H12-O1-N2-C3 -125°; O1-N2-C3-C4 -57°; S5 on C6 axial; C3 on C11 equatorial, 0.0
2: H12-O1-N2-C3 -126°; O1-N2-C3-C4 -168°, 18.5
3: H12-O1-N2-C3 -125°; O1-N2-C3-C4 -59°, 18.7
4: H12-O1-N2-C3 123°; O1-N2-C3-C4 -171°, 22.8
5: H12-O1-N2-C3 128°; O1-N2-C3-C4 41°, 25.4

**ON[C@@H]1CSC[C@@H]1S[C@H]1C[C@@H](C(F)(F)F)CNc2ncsc21**

1: H23-O1-N2-C3 126°; O1-N2-C3-C4 -73°; C6-C7-S8-C9 149°; C7-S8-C9-C10 -74°; C10-C11-C12-F13 177°, 0.0
2: H23-O1-N2-C3 125°; O1-N2-C3-C4 177°; C6-C7-S8-C9 141°; C7-S8-C9-C10 154°; C10-C11-C12-F13 -55°, 2.1
3: H23-O1-N2-C3 128°; O1-N2-C3-C4 -72°; C6-C7-S8-C9 105°; C7-S8-C9-C10 -64°; C10-C11-C12-F13 -56°, 3.0
4: H23-O1-N2-C3 -123°; O1-N2-C3-C4 -63°; C6-C7-S8-C9 80°; C7-S8-C9-C10 85°; C10-C11-C12-F13 -177°, 5.9
5: H23-O1-N2-C3 -122°; O1-N2-C3-C4 -161°; C6-C7-S8-C9 96°; C7-S8-C9-C10 -60°; C10-C11-C12-F13 -179°, 7.8

**ON[C@@H]1CSC[C@H]1S[C@@H]1C[C@@H](C(F)(F)F)CNc2ncsc21**

1: H23-O1-N2-C3 126°; O1-N2-C3-C4 169°; C6-C7-S8-C9 -159°; C7-S8-C9-C10 -160°; C10-C11-C12-F13 -58°, 0.0
2: H23-O1-N2-C3 126°; O1-N2-C3-C4 -75°; C6-C7-S8-C9 -91°; C7-S8-C9-C10 61°; C10-C11-C12-F13 -59°, 3.1
3: H23-O1-N2-C3 122°; O1-N2-C3-C4 166°; C6-C7-S8-C9 -131°; C7-S8-C9-C10 -73°; C10-C11-C12-F13 60°, 5.2
4: H23-O1-N2-C3 126°; O1-N2-C3-C4 -69°; C6-C7-S8-C9 -103°; C7-S8-C9-C10 65°; C10-C11-C12-F13 -179°, 6.8
5: H23-O1-N2-C3 -129°; O1-N2-C3-C4 -167°; C6-C7-S8-C9 -79°; C7-S8-C9-C10 -82°; C10-C11-C12-F13 -61°, 7.0

**ON[C@@H]1CSCN[C@@H]1NNC(F)(F)F**

1: H15-O1-N2-C3 -125°; O1-N2-C3-C4 -60°; N7-C8-N9-N10 53°; C8-N9-N10-C11 136°; N9-N10-C11-F12 175°; N2 on C3 axial; N9 on C8 equatorial, 0.0
2: H15-O1-N2-C3 -103°; O1-N2-C3-C4 91°; N7-C8-N9-N10 67°; C8-N9-N10-C11 161°; N9-N10-C11-F12 173°; N2 on C3 axial; N9 on C8 equatorial; hydrogen bond N7-H···O1 2.20 Å, 4.7
3: H15-O1-N2-C3 126°; O1-N2-C3-C4 176°; N7-C8-N9-N10 53°; C8-N9-N10-C11 -123°; N9-N10-C11-F12 174°; hydrogen bond N9-H···O1 2.11 Å, 24.6
4: H15-O1-N2-C3 129°; O1-N2-C3-C4 -71°; N7-C8-N9-N10 58°; C8-N9-N10-C11 -147°; N9-N10-C11-F12 56°; hydrogen bond N10-H···N7 2.17 Å, 31.0
5: H15-O1-N2-C3 125°; O1-N2-C3-C4 178°; N7-C8-N9-N10 -65°; C8-N9-N10-C11 156°; N9-N10-C11-F12 64°; hydrogen bond N9-H···O1 2.17 Å; hydrogen bond N10-H···N7 2.22 Å, 34.5